**Computed enthalpies of homolysis (gas phase, 298.15 K, ±1.9 kJ/mol)**

C#CC1CCCCC1N

bond: radicals formed, enthalpy of homolysis (kJ/mol)
- C-H: [C]#CC1CCCCC1N + hydrogen atom ([H]), 555.8
- C-C: [C]#C + NC1[CH]CCCC1, 527.3
- N-H: C#CC1CCCCC1[NH] + hydrogen atom ([H]), 422.4
- C-H: C#CC1[CH]CCCC1N + hydrogen atom ([H]), 417.9
- C-H: C#CC1CCC[CH]C1N + hydrogen atom ([H]), 416.6
- C-H: C#CC1C[CH]CCC1N + hydrogen atom ([H]), 415.0
- C-H: C#CC1CC[CH]CC1N + hydrogen atom ([H]), 414.9
- C-H: C#CC1CCCC[C]1N + hydrogen atom ([H]), 383.7
- C-N: C#CC1[CH]CCCC1 + amino radical ([NH2]), 370.0
- C-H: C#C[C]1CCCCC1N + hydrogen atom ([H]), 369.0

ON=CC1CCNC1

- C-H: ON=[C]C1CCNC1 + hydrogen atom ([H]), 436.1
- C-H: ON=CC1[CH]CNC1 + hydrogen atom ([H]), 408.6
- C-C: [CH]=NO + [CH]1CCNC1, 395.9
- N-H: ON=CC1CC[N]C1 + hydrogen atom ([H]), 383.4
- C-H: ON=CC1C[CH]NC1 + hydrogen atom ([H]), 380.2
- C-H: ON=CC1[CH]NCC1 + hydrogen atom ([H]), 376.9
- O-H: [O]N=CC1CCNC1 + hydrogen atom ([H]), 352.7
- C-H: ON=C[C]1CCNC1 + hydrogen atom ([H]), 344.4
- N-O: hydroxyl radical ([OH]) + [N]=CC1CCNC1, 256.6

CSCOC(=O)CCl

- C-O: CSC[O] + O=[C]CCl, 399.6
- C-H: CS[CH]OC(=O)CCl + hydrogen atom ([H]), 397.1
- C-H: [CH2]SCOC(=O)CCl + hydrogen atom ([H]), 397.1
- C-H: CSCOC(=O)[CH]Cl + hydrogen atom ([H]), 382.9
- C-C: CSCO[C]=O + [CH2]Cl, 366.0
- C-O: [CH2]SC + [O]C(=O)CCl, 341.9
- C-Cl: [CH2]C(=O)OCSC + chlorine atom ([Cl]), 319.3
- C-S: methyl radical ([CH3]) + O=C(CCl)OC[S], 309.2
- C-S: C[S] + [CH2]OC(=O)CCl, 303.2